**Computed reaction enthalpies from bond strengths (gas phase, 298.15 K, bond dissociation enthalpies in kJ/mol, machine-learned potential, ±1.9 kJ/mol)**

CC(=O)NO + bromine, BrBr -> O=C(CBr)NO + hydrogen bromide, Br; broken C-H in CC(=O)NO 410.9, Br-Br in bromine, BrBr 192.5; formed C-Br in O=C(CBr)NO 270.0, H-Br in hydrogen bromide, Br 364.7; ΔH 603.4 - 634.7 = -31.3 kJ/mol

COCCC(=O)NO + hydrogen, [H][H] -> O=C(CCO)NO + methane, C; broken O-C in COCCC(=O)NO 356.2, H-H in hydrogen, [H][H] 435.4; formed O-H in O=C(CCO)NO 446.3, C-H in methane, C 438.0; ΔH 791.6 - 884.3 = -92.7 kJ/mol